Calculated positions (Å) and forces (eV/Å, ±0.009), a distorted molecule. Atoms in the order of the SMILES, hydrogens last

## C[S@](=O)C1=CCC[C@H]1c1ccc(N)cc1

Energy above the relaxed shape: 2.813 eV

atom x y z Fx Fy Fz
C1 -1.954 -2.053 1.249 0.031 -0.002 -0.002
S2 -0.440 -1.551 2.086 -0.029 -0.014 0.003
O3 -0.648 -1.769 3.537 0.007 0.013 -0.011
C4 -0.632 0.184 1.789 0.087 -0.050 -0.005
C5 -0.669 1.073 2.783 0.000 -0.023 -0.047
C6 -0.821 2.469 2.243 0.000 0.011 -0.002
C7 -0.462 2.302 0.757 0.045 -0.024 -0.066
C8 -0.754 0.820 0.421 -0.304 -0.068 -0.406
C9 0.131 0.235 -0.649 3.698 1.420 5.823
C10 -0.064 -0.163 -1.833 -14.420 1.894 -2.560
C11 0.435 -0.651 -2.888 5.174 -2.529 -4.161
C12 1.796 -0.836 -2.658 1.256 -0.606 -1.041
N13 2.636 -1.308 -3.669 0.091 -0.029 0.176
C14 2.319 -0.480 -1.411 0.165 0.010 0.118
C15 1.496 0.044 -0.427 1.125 0.233 1.260
H16 -1.873 -1.808 0.190 -0.014 0.011 -0.006
H17 -2.795 -1.545 1.716 -0.007 0.001 -0.003
H18 -2.035 -3.129 1.379 0.002 0.001 -0.001
H19 -0.642 0.803 3.829 -0.007 0.001 -0.004
H20 -0.181 3.191 2.751 -0.003 -0.006 -0.009
H21 -1.852 2.810 2.374 0.010 -0.012 -0.007
H22 -0.997 2.984 0.099 -0.001 -0.006 -0.004
H23 0.606 2.474 0.622 0.003 0.011 0.012
H24 -1.794 0.719 0.087 0.008 -0.030 -0.088
H25 -1.438 0.012 -2.093 3.232 -0.413 0.644
H26 0.014 -0.914 -3.850 -0.394 0.216 0.386
H27 2.172 -1.870 -4.363 -0.003 0.007 -0.006
H28 3.471 -1.760 -3.335 0.052 0.008 -0.040
H29 3.374 -0.618 -1.216 -0.017 0.002 -0.002
H30 1.920 0.300 0.537 0.212 -0.023 0.049